# Calculated bonds broken and formed (isolated molecules, 298.15 K, bond dissociation enthalpies in kcal/mol, ±0.5 kcal/mol)

CCc1cc(Cl)no1 + CCl → CC(C)c1cc(Cl)no1 + Cl
Broken: C-H in CCc1cc(Cl)no1 86.9, C-Cl in CCl 83.6
Formed: C-C in CC(C)c1cc(Cl)no1 76.3, H-Cl in Cl 103.0
ΔH = 170.5 - 179.3 = -8.8 kcal/mol